Computed vibrations (isolated molecules, harmonic):

C#CC[C@@H]1CC[C@@H]1O, C7H10O

Frequencies (harmonic, cm-1): 90, 135, 141, 230, 323, 342, 389, 461, 483, 592, 647, 654, 702, 754, 782, 870, 929, 947, 965, 973, 1061, 1092, 1125, 1160, 1191, 1228, 1250, 1266, 1280, 1307, 1322, 1348, 1385, 1447, 1473, 1480, 1502, 2168, 3045, 3069, 3074, 3078, 3088, 3092, 3123, 3141, 3460, 3794
Zero-point energy: 4.182 eV
Entropy at 298.15 K (vibrations below 60 cm^-1 counted as 60): 365.7 J/(mol K)
Rotational constants (GHz): 2.736, 1.852, 1.643

COC[C@@H](CC1CCC1)OC(C)=O, C10H18O3

Frequencies (harmonic, cm-1): 34, 42, 55, 60, 65, 83, 89, 139, 154, 207, 211, 242, 300, 306, 342, 404, 471, 493, 528, 611, 639, 661, 772, 794, 835, 904, 922, 939, 944, 964, 990, 990, 1012, 1034, 1067, 1072, 1124, 1130, 1151, 1174, 1185, 1191, 1207, 1231, 1238, 1253, 1259, 1267, 1273, 1283, 1292, 1303, 1332, 1359, 1385, 1410, 1423, 1437, 1480, 1481, 1482, 1485, 1488, 1491, 1500, 1512, 1518, 1528, 1798, 2980, 2998, 3028, 3034, 3048, 3050, 3055, 3057, 3066, 3067, 3084, 3096, 3111, 3113, 3130, 3140, 3142, 3181
Zero-point energy: 7.404 eV
Entropy at 298.15 K (vibrations below 60 cm^-1 counted as 60): 524.3 J/(mol K)
Rotational constants (GHz): 0.771, 0.533, 0.357

Cc1ccc(CO[C@@H]2CC[C@@H](N(C)C)C2)cc1, C15H23NO

Frequencies (harmonic, cm-1): 15, 16, 28, 32, 56, 74, 106, 144, 188, 216, 247, 264, 279, 302, 321, 323, 359, 371, 413, 421, 452, 473, 488, 497, 568, 600, 650, 710, 754, 761, 778, 815, 840, 850, 857, 874, 931, 941, 953, 959, 988, 1001, 1004, 1016, 1037, 1042, 1065, 1066, 1088, 1101, 1105, 1120, 1132, 1132, 1181, 1198, 1207, 1228, 1230, 1245, 1250, 1260, 1280, 1301, 1306, 1312, 1325, 1334, 1342, 1349, 1366, 1382, 1401, 1408, 1417, 1440, 1444, 1470, 1483, 1487, 1496, 1496, 1497, 1500, 1502, 1508, 1514, 1518, 1554, 1624, 1665, 2929, 2936, 2941, 3008, 3012, 3037, 3038, 3051, 3066, 3072, 3082, 3083, 3104, 3104, 3124, 3126, 3126, 3133, 3135, 3160, 3168, 3178, 3191
Zero-point energy: 9.680 eV
Entropy at 298.15 K (vibrations below 60 cm^-1 counted as 60): 557.2 J/(mol K)
Rotational constants (GHz): 0.643, 0.354, 0.263